Bonds broken and formed (computed, isolated molecules, 298.15 K, bond dissociation enthalpies in kJ/mol, machine-learned potential, ±3 kJ/mol)

CC(C)(C)CC(=O)C=CCC(=O)O + hydrogen chloride, Cl -> O=C(O)Cl + CC=CC(=O)CC(C)(C)C; broken C-C in CC(C)(C)CC(=O)C=CCC(=O)O 311.5, Cl-H in hydrogen chloride, Cl 431.1; formed C-Cl in O=C(O)Cl 352.0, C-H in CC=CC(=O)CC(C)(C)C 354.0; ΔH 742.6 - 706.0 = 36.6 kJ/mol

CC(C)(C)CC(=O)C=CCCc1ccccc1 + ammonia, N -> CC(C)(C)CC(=O)C=CN + ethylbenzene, CCc1ccccc1; broken C-C in CC(C)(C)CC(=O)C=CCCc1ccccc1 431.5, N-H in ammonia, N 448.6; formed C-N in CC(C)(C)CC(=O)C=CN 466.5, C-H in ethylbenzene, CCc1ccccc1 425.8; ΔH 880.1 - 892.3 = -12.2 kJ/mol

CC(C)(C)CC(=O)C=CCS(C)(=O)=O + chloromethane, CCl -> dimethyl sulfone, CS(C)(=O)=O + CC(C)(C)CC(=O)C=CCCl; broken S-C in CC(C)(C)CC(=O)C=CCS(C)(=O)=O 227.9, C-Cl in chloromethane, CCl 349.7; formed S-C in dimethyl sulfone, CS(C)(=O)=O 302.3, C-Cl in CC(C)(C)CC(=O)C=CCCl 276.1; ΔH 577.6 - 578.4 = -0.8 kJ/mol

CC(C)(C)CC=CC(=O)CBr + chlorine, ClCl -> O=C(C=CCCl)CBr + CC(C)(C)Cl; broken C-C in CC(C)(C)CC=CC(=O)CBr 292.8, Cl-Cl in chlorine, ClCl 242.0; formed C-Cl in O=C(C=CCCl)CBr 272.6, C-Cl in CC(C)(C)Cl 357.3; ΔH 534.8 - 629.9 = -95.1 kJ/mol

CC(C)(C)CC=CC(=O)CC(C)(C)C + hydrogen sulfide, S -> methanethiol, CS + CC(C)CC(=O)C=CCC(C)(C)C; broken C-C in CC(C)(C)CC=CC(=O)CC(C)(C)C 361.0, S-H in hydrogen sulfide, S 380.5; formed C-S in methanethiol, CS 311.1, C-H in CC(C)CC(=O)C=CCC(C)(C)C 404.4; ΔH 741.5 - 715.5 = 26.0 kJ/mol